# Computed tautomeric equilibria (gas phase, 298.15 K, from a machine-learned potential, ±0.7 kcal/mol)

tautomer A: tautomer B, ΔH (A to B) (kcal/mol), ΔG (A to B) (kcal/mol)
CC(C)(C)COC(O)=Cc1ccccc1: CC(C)(C)COC(=O)Cc1ccccc1, -22.6, -22.3